## Calculated tautomeric equilibria (gas phase, 298.15 K, ±0.7 kcal/mol)

| tautomer A | tautomer B | ΔH (A to B) (kcal/mol) | ΔG (A to B) (kcal/mol) |
| --- | --- | --- | --- |
| FC(F)(F)C1=CNC(=Cc2ccccc2)N=C1 | FC(F)(F)c1cnc(Cc2ccccc2)nc1 | -16.6 | -16.5 |